# Computed heats of reaction (gas phase, 298.15 K, ±0.6 kcal/mol)

{"reaction": "NCOCC1CO1 + ClCl (chlorine) → NCOCC1OC1Cl + Cl (hydrogen chloride)", "type": "chlorination of a saturated carbon", "reaction_enthalpy_kcal_per_mol": -29.6}
{"reaction": "NCOCC1CO1 + O (water) → NCOCC(O)CO", "type": "opening of the epoxide with water", "reaction_enthalpy_kcal_per_mol": -23.7}
{"reaction": "NCOCC1CO1 + ClCl (chlorine) → NC(Cl)OCC1CO1 + Cl (hydrogen chloride)", "type": "chlorination of a saturated carbon", "reaction_enthalpy_kcal_per_mol": -34.1}
{"reaction": "NCOCC1CO1 + C (methane) → CC1CO1 (methyloxirane) + COCN", "type": "exchange of groups with methane", "reaction_enthalpy_kcal_per_mol": 4.9}
{"reaction": "[C-]#[N+]COC(F)(F)F + ClCl (chlorine) → [C-]#[N+]C(Cl)OC(F)(F)F + Cl (hydrogen chloride)", "type": "chlorination of a saturated carbon", "reaction_enthalpy_kcal_per_mol": -23.3}
{"reaction": "[C-]#[N+]COC(F)(F)F → N#CCOC(F)(F)F", "type": "rearrangement of the isocyanide to the nitrile", "reaction_enthalpy_kcal_per_mol": -19.7}
{"reaction": "C=CC=C(C=O)S(C)=O + NO (hydroxylamine) → C=CC=C(C=NO)S(C)=O + O (water)", "type": "oxime formation", "reaction_enthalpy_kcal_per_mol": -14.1}
{"reaction": "C=CC=C(C=O)S(C)=O + OO (hydrogen peroxide) → C=CC=C(C(=O)O)S(C)=O + O (water)", "type": "oxidation of the C(=O)-H group with hydrogen peroxide", "reaction_enthalpy_kcal_per_mol": -87.4}
{"reaction": "C=CC=C(C=O)S(C)=O + [H][H] (hydrogen) → C=CCC(C=O)S(C)=O", "type": "hydrogenation of the C=C bond", "reaction_enthalpy_kcal_per_mol": -21.4}
{"reaction": "C=CC=C(C=O)S(C)=O + C=C (ethylene) → CS(=O)C1(C=O)C=CCCC1", "type": "Diels-Alder reaction with ethylene", "reaction_enthalpy_kcal_per_mol": -39.2}
{"reaction": "C=CC=C(C=O)S(C)=O + C (methane) → C=C(C=O)S(C)=O + C=CC (propene)", "type": "exchange of groups with methane", "reaction_enthalpy_kcal_per_mol": 7.9}
{"reaction": "C=CC=C(C=O)S(C)=O + BrBr (bromine) → CS(=O)C(C=O)=CC(Br)CBr", "type": "addition of bromine to the C=C bond", "reaction_enthalpy_kcal_per_mol": -23.5}
{"reaction": "C=CC=C(C=O)S(C)=O + Br (hydrogen bromide) → C=CC(Br)C(C=O)S(C)=O", "type": "addition of hydrogen bromide to the C=C bond", "reaction_enthalpy_kcal_per_mol": -7.9}
{"reaction": "C=CC=C(C=O)S(C)=O + Br (hydrogen bromide) → C=CCC(Br)(C=O)S(C)=O", "type": "addition of hydrogen bromide to the C=C bond", "reaction_enthalpy_kcal_per_mol": -6.9}
{"reaction": "C=C=CCCN + O (water) → C=C(O)CCCN", "type": "addition of water to the C=C bond", "reaction_enthalpy_kcal_per_mol": -28.5}
{"reaction": "C=C=CCCN + Cl (hydrogen chloride) → C=CC(Cl)CCN", "type": "addition of hydrogen chloride to the C=C bond", "reaction_enthalpy_kcal_per_mol": -25.6}
{"reaction": "C=C=CCCN + BrBr (bromine) → C=C(Br)C(Br)CCN", "type": "addition of bromine to the C=C bond", "reaction_enthalpy_kcal_per_mol": -39.3}
{"reaction": "C=C=CCCN + Br (hydrogen bromide) → C=C(Br)CCCN", "type": "addition of hydrogen bromide to the C=C bond", "reaction_enthalpy_kcal_per_mol": -27.8}
{"reaction": "C=C=CCCN + C (methane) → C=C=C (allene) + CCCN", "type": "exchange of groups with methane", "reaction_enthalpy_kcal_per_mol": 4.6}
{"reaction": "C=C=CCCN + C=CC=C (1,3-butadiene) → C=C1CC=CCC1CCN", "type": "Diels-Alder reaction with 1,3-butadiene", "reaction_enthalpy_kcal_per_mol": -50.5}
{"reaction": "C=C=CCCN + ClCl (chlorine) → C=C=CCC(N)Cl + Cl (hydrogen chloride)", "type": "chlorination of a saturated carbon", "reaction_enthalpy_kcal_per_mol": -36.4}
{"reaction": "C=C=CCCN + BrBr (bromine) → NCCC=C(Br)CBr", "type": "addition of bromine to the C=C bond", "reaction_enthalpy_kcal_per_mol": -38.5}
{"reaction": "ONC1CCCOOC1 + ClCl (chlorine) → ONC1COOCC(Cl)C1 + Cl (hydrogen chloride)", "type": "chlorination of a saturated carbon", "reaction_enthalpy_kcal_per_mol": -30.8}
{"reaction": "ONC1CCCOOC1 + ClCl (chlorine) → ONC1CCC(Cl)OOC1 + Cl (hydrogen chloride)", "type": "chlorination of a saturated carbon", "reaction_enthalpy_kcal_per_mol": -32.6}
{"reaction": "Oc1ncc(F)cn1 + O[N+](=O)[O-] (nitric acid) → O=[N+]([O-])c1nc(O)ncc1F + O (water)", "type": "nitration of the aromatic ring with nitric acid", "reaction_enthalpy_kcal_per_mol": -20.6}
{"reaction": "Oc1ncc(F)cn1 + ClCl (chlorine) → Oc1ncc(F)c(Cl)n1 + Cl (hydrogen chloride)", "type": "chlorination of the aromatic ring", "reaction_enthalpy_kcal_per_mol": -28.6}
{"reaction": "CS(=O)C1CO1 (methylsulfinyloxirane) + O (water) → CS(=O)C(O)CO", "type": "opening of the epoxide with water", "reaction_enthalpy_kcal_per_mol": -28.5}
{"reaction": "CS(=O)C1CO1 (methylsulfinyloxirane) + ClCl (chlorine) → CS(=O)C1(Cl)CO1 + Cl (hydrogen chloride)", "type": "chlorination of a saturated carbon", "reaction_enthalpy_kcal_per_mol": -30.4}
{"reaction": "CS(=O)C1CO1 (methylsulfinyloxirane) + ClCl (chlorine) → CS(=O)C1OC1Cl + Cl (hydrogen chloride)", "type": "chlorination of a saturated carbon", "reaction_enthalpy_kcal_per_mol": -29.5}
{"reaction": "CC(C=[N+]=[N-])CCCl + O (water) → CC(C=[N+]=[N-])CCO + Cl (hydrogen chloride)", "type": "exchange of chlorine for hydroxyl", "reaction_enthalpy_kcal_per_mol": 6.1}
{"reaction": "CC(C=[N+]=[N-])CCCl → C=CC(C)C=[N+]=[N-] + Cl (hydrogen chloride)", "type": "loss of hydrogen chloride", "reaction_enthalpy_kcal_per_mol": 15.4}
{"reaction": "CC(C=[N+]=[N-])CCCl + C (methane) → CCC(C)C=[N+]=[N-] + CCl (chloromethane)", "type": "exchange of groups with methane", "reaction_enthalpy_kcal_per_mol": 4.9}
{"reaction": "CC(C=[N+]=[N-])CCCl + C (methane) → CCC=[N+]=[N-] + CCCCl", "type": "exchange of groups with methane", "reaction_enthalpy_kcal_per_mol": 4.7}
{"reaction": "CC(C=[N+]=[N-])CCCl + ClCl (chlorine) → CC(Cl)(C=[N+]=[N-])CCCl + Cl (hydrogen chloride)", "type": "chlorination of a saturated carbon", "reaction_enthalpy_kcal_per_mol": -31.0}
{"reaction": "CC(C=[N+]=[N-])CCCl + O (water) → CC(CO)CCCl + N#N (nitrogen)", "type": "exchange of diazo nitrogen for water", "reaction_enthalpy_kcal_per_mol": -56.9}
{"reaction": "CC(C=[N+]=[N-])CCCl + ClCl (chlorine) → [N-]=[N+]=CC(CCl)CCCl + Cl (hydrogen chloride)", "type": "chlorination of a saturated carbon", "reaction_enthalpy_kcal_per_mol": -28.5}